Computed bond dissociation enthalpies of CC(C)c1nc2ccc(C(=O)O)cc2[nH]1 (isolated molecules, 298.15 K, ±0.6 kcal/mol):

bond,radicals formed,bond dissociation enthalpy (kcal/mol)
C-C,[CH3] (methyl radical) + C[CH]c1nc2ccc(C(=O)O)cc2[nH]1,76.5
C-H,C[C](C)c1nc2ccc(C(=O)O)cc2[nH]1 + [H] (hydrogen atom),85.0
N-H,CC(C)C1=Nc2ccc(C(=O)O)cc2[N]1 + [H] (hydrogen atom),99.9
C-H,[CH2]C(C)c1nc2ccc(C(=O)O)cc2[nH]1 + [H] (hydrogen atom),101.6
C-C,C[CH]C (isopropyl radical) + O=C(O)c1ccc2n[c][nH]c2c1,108.1
C-C,CC(C)c1nc2cc[c]cc2[nH]1 + O=[C]O,108.5
O-H,CC(C)c1nc2ccc(C([O])=O)cc2[nH]1 + [H] (hydrogen atom),109.0
C-O,CC(C)c1nc2ccc([C]=O)cc2[nH]1 + [OH] (hydroxyl radical),109.3
C-H,CC(C)c1nc2c[c]c(C(=O)O)cc2[nH]1 + [H] (hydrogen atom),114.0
C-H,CC(C)c1nc2ccc(C(=O)O)[c]c2[nH]1 + [H] (hydrogen atom),114.5
C-H,CC(C)c1nc2[c]cc(C(=O)O)cc2[nH]1 + [H] (hydrogen atom),114.8